Distorted molecules, computed positions (Å) and forces (eV/Å, ±0.009). Atoms in the order of the SMILES, hydrogens last

CP(C)[C@H](O)CCCl

Energy above the relaxed shape: 0.287 eV

{"atoms": ["C", "P", "C", "C", "O", "C", "C", "Cl", "H", "H", "H", "H", "H", "H", "H", "H", "H", "H", "H", "H"],
 "positions": [[0.32, 1.239, 1.876], [-0.858, -0.081, 1.303], [-0.178, -1.529, 2.188], [-0.237, -0.423, -0.382], [1.181, -0.564, -0.387], [-0.644, 0.704, -1.389], [-0.011, 0.61, -2.699], [-0.21, -0.942, -3.474], [0.074, 2.162, 1.414], [0.176, 1.354, 2.964], [1.38, 0.924, 1.668], [-0.301, -1.432, 3.228], [-0.657, -2.451, 1.829], [0.914, -1.666, 1.944], [-0.703, -1.298, -0.72], [1.403, -1.123, -1.147], [-0.405, 1.66, -0.925], [-1.752, 0.723, -1.451], [-0.379, 1.363, -3.382], [1.063, 0.762, -2.603]],
 "forces": [[0.805, -1.614, 0.479], [-0.366, 0.455, 0.52], [1.474, -0.716, -1.965], [0.78, 1.998, -0.557], [0.209, -0.485, -0.365], [-1.684, -0.216, 2.375], [1.263, 0.846, -0.803], [-0.226, -0.926, -0.401], [-0.048, 0.826, -0.451], [0.095, -0.064, -0.442], [-0.991, 0.483, 0.188], [-0.241, 0.099, 1.281], [-0.136, 0.317, 0.236], [-0.942, 0.299, 0.363], [-0.64, -1.549, -0.356], [0.002, 0.228, 0.34], [0.307, 0.181, -0.165], [0.501, -0.244, -0.131], [-0.153, 0.094, -0.111], [-0.01, -0.012, -0.032]]}

CN(C)[C@H]1C=CC2=CC=C[C@H]21

Energy above the relaxed shape: 0.425 eV

{"atoms": ["C", "N", "C", "C", "C", "C", "C", "C", "C", "C", "C", "H", "H", "H", "H", "H", "H", "H", "H", "H", "H", "H", "H", "H"],
 "positions": [[-0.195, 1.166, 1.28], [-1.162, 0.877, 0.254], [-1.839, 2.127, -0.187], [-0.633, 0.111, -0.917], [0.565, 0.712, -1.597], [1.677, 0.063, -1.319], [1.361, -1.058, -0.457], [1.863, -1.841, 0.502], [0.746, -2.447, 1.274], [-0.44, -2.102, 0.692], [-0.134, -1.27, -0.492], [0.313, 0.256, 1.612], [0.619, 1.882, 0.912], [-0.688, 1.62, 2.131], [-2.571, 1.894, -0.925], [-1.141, 2.835, -0.618], [-2.352, 2.581, 0.697], [-1.505, 0.064, -1.6], [0.52, 1.605, -2.193], [2.725, 0.353, -1.605], [2.962, -1.891, 0.809], [0.936, -3.118, 2.123], [-1.352, -2.405, 1.049], [-0.365, -1.923, -1.356]],
 "forces": [[1.46, 0.561, -0.542], [-0.652, 0.38, -0.84], [0.396, -0.649, 1.502], [-1.824, 0.734, 0.734], [-0.911, 0.882, -0.425], [2.806, -0.559, 0.282], [-0.786, -0.627, -0.392], [2.134, -0.219, 1.619], [0.57, -0.237, -0.683], [2.534, 0.702, 0.633], [0.176, -0.089, -1.181], [-0.202, 0.12, -0.067], [-0.798, -0.649, 0.482], [-0.119, 0.086, 0.112], [-0.606, -0.244, -0.501], [0.27, 0.42, -0.018], [0.5, -0.295, -0.751], [0.459, -0.099, 0.254], [-0.103, 0.164, -0.136], [-1.329, -0.301, 0.247], [-1.755, -0.016, -0.424], [-0.39, 0.382, -0.449], [-2.104, -0.572, 0.453], [0.275, 0.122, 0.093]]}

CC(=O)/C=C/C=C/C=C\[N+](=O)[O-]

Energy above the relaxed shape: 3.143 eV

{"atoms": ["C", "C", "O", "C", "C", "C", "C", "C", "C", "N", "O", "O", "H", "H", "H", "H", "H", "H", "H", "H", "H"],
 "positions": [[3.189, -1.668, 1.181], [3.331, -1.144, -0.306], [4.348, -1.199, -0.966], [2.269, -0.34, -0.784], [1.087, -0.247, -0.251], [0.011, 0.4, -0.801], [-1.222, 0.533, -0.087], [-2.335, 1.275, -0.857], [-3.585, 1.461, -0.423], [-4.125, 1.074, 0.933], [-3.445, 0.231, 1.628], [-5.414, 1.3, 1.14], [3.087, -0.903, 1.953], [4.354, -2.226, 1.318], [2.481, -2.404, 1.141], [2.489, 0.082, -1.867], [0.916, -0.76, 0.829], [0.184, 0.889, -1.903], [-1.342, 0.044, 0.771], [-2.104, 1.604, -1.779], [-4.141, 2.101, -0.974]],
 "forces": [[6.311, -0.213, -1.681], [1.241, 0.811, 2.507], [0.333, -0.874, 0.149], [1.282, 0.833, -4.677], [-0.909, -2.075, 4.716], [-4.04, 2.714, -1.616], [1.765, 2.639, -7.485], [1.084, -3.231, 5.554], [1.312, -0.674, 2.638], [-2.222, -2.744, 0.013], [-1.747, 2.859, -1.532], [4.679, -0.153, -0.629], [-0.252, -0.14, -0.389], [-3.564, 1.517, -0.058], [-1.915, -1.857, 0.611], [-0.591, -0.649, 2.311], [0.327, 1.238, -2.593], [-0.684, -1.143, 2.864], [-0.71, -1.506, 3.35], [0.79, 1.16, -2.934], [-2.493, 1.488, -1.118]]}

C=C[C@H](CC(C)=O)N/C=C\C#CC

Energy above the relaxed shape: 6.789 eV

{"atoms": ["C", "C", "C", "C", "C", "C", "O", "N", "C", "C", "C", "C", "C", "H", "H", "H", "H", "H", "H", "H", "H", "H", "H", "H", "H", "H", "H", "H"],
 "positions": [[1.283, -2.571, -2.632], [0.019, -2.265, -1.984], [-0.401, -1.017, -1.467], [0.63, 0.197, -1.422], [0.347, 1.357, -0.992], [1.312, 2.439, -0.191], [-0.996, 1.634, -0.912], [-0.836, -1.2, -0.113], [-0.005, -1.597, 0.903], [0.107, -1.258, 2.158], [-0.51, -0.06, 2.348], [-1.304, 1.01, 2.75], [-1.948, 2.203, 2.915], [2.192, -1.764, -2.605], [1.552, -3.445, -3.075], [-0.59, -3.1, -1.964], [-1.294, -0.632, -2.043], [1.539, -0.175, -0.933], [1.208, 0.379, -2.499], [1.493, 1.87, 0.834], [0.738, 3.203, -0.012], [2.193, 2.362, -0.732], [-1.399, -0.5, 0.165], [0.545, -2.559, 0.481], [0.722, -1.756, 2.81], [-3.07, 1.916, 3.395], [-2.198, 2.716, 1.938], [-1.463, 2.848, 3.633]],
 "forces": [[-1.676, 6.004, 3.466], [6.985, -2.26, -4.089], [-0.865, 3.845, 0.652], [5.828, -10.369, -6.697], [-9.481, 11.862, 6.313], [0.001, -8.941, 0.4], [5.831, -0.512, -0.445], [0.652, -1.618, 0.59], [2.105, -5.904, -4.959], [-0.614, 1.112, -0.65], [-6.93, 10.105, 4.935], [7.607, -10.71, -3.478], [-5.144, 2.06, 0.492], [-2.494, -1.875, -0.211], [0.203, -2.536, -0.927], [-1.726, -1.152, 0.233], [0.818, -0.496, 0.65], [0.012, -0.232, 0.345], [-1.531, -0.465, 1.906], [-0.342, 1.096, -1.96], [-2.396, 4.656, 0.403], [1.869, 1.217, -0.778], [-2.529, 3.146, 1.006], [-0.596, 1.879, 1.277], [1.201, -0.969, 1.488], [2.67, 1.018, -1.062], [0.492, -0.356, 1.081], [0.049, 0.394, 0.015]]}

N#Cc1ccc(C=C=CCC=O)cc1

Energy above the relaxed shape: 2.500 eV

{"atoms": ["N", "C", "C", "C", "C", "C", "C", "C", "C", "C", "C", "O", "C", "C", "H", "H", "H", "H", "H", "H", "H", "H", "H"],
 "positions": [[3.592, -4.107, -1.748], [3.001, -3.258, -1.365], [2.526, -2.049, -0.704], [3.062, -1.24, 0.33], [2.408, -0.156, 0.831], [1.102, 0.258, 0.343], [0.447, 1.394, 0.894], [-0.619, 1.842, 0.602], [-1.829, 2.187, 0.179], [-3.169, 1.64, 0.674], [-3.72, 0.555, -0.217], [-3.157, 0.159, -1.114], [0.556, -0.482, -0.637], [1.143, -1.61, -1.166], [3.998, -1.598, 0.582], [2.91, 0.311, 1.553], [1.076, 1.954, 1.678], [-1.946, 2.921, -0.611], [-3.893, 2.401, 0.89], [-2.91, 1.2, 1.757], [-4.682, 0.109, 0.16], [-0.455, -0.21, -0.979], [0.645, -2.226, -1.984]],
 "forces": [[3.634, -6.106, -2.962], [-2.84, 7.19, 4.118], [-5.148, 1.466, -1.415], [-0.876, -2.236, -2.625], [-3.112, -0.794, -2.727], [3.789, -1.014, 1.429], [9.608, -1.144, 4.618], [-10.564, 3.638, -3.078], [-0.187, 0.168, 0.069], [2.342, -0.831, 2.901], [-3.439, 2.176, 6.383], [3.352, -2.794, -6.191], [-2.102, -1.212, -1.794], [2.75, -2.101, -0.458], [1.911, 0.085, 1.335], [1.438, 2.299, 2.863], [-0.935, -0.858, -0.941], [0.412, -0.033, -0.127], [-0.439, 0.545, -0.137], [-0.925, 0.436, -2.221], [0.167, 0.239, -0.308], [0.499, -0.116, -0.007], [0.664, 0.998, 1.277]]}

CC(C)/C=C/[C@H]1C[C@@H]1CN

Energy above the relaxed shape: 2.336 eV

{"atoms": ["C", "C", "C", "C", "C", "C", "C", "C", "C", "N", "H", "H", "H", "H", "H", "H", "H", "H", "H", "H", "H", "H", "H", "H", "H", "H", "H"],
 "positions": [[-0.722, -2.877, 1.694], [-0.555, -1.419, 2.114], [-1.577, -1.056, 3.189], [-0.689, -0.507, 0.932], [0.269, 0.306, 0.482], [0.134, 1.205, -0.675], [0.654, 2.477, -0.917], [1.328, 1.471, -1.562], [1.111, 1.582, -3.042], [1.121, 0.252, -3.644], [-1.707, -3.033, 1.249], [0.028, -3.163, 0.957], [-0.634, -3.542, 2.553], [0.449, -1.287, 2.528], [-1.451, -0.027, 3.521], [-2.591, -1.162, 2.798], [-1.482, -1.713, 4.054], [-1.651, -0.523, 0.422], [1.229, 0.323, 0.993], [-0.827, 1.18, -1.175], [0.308, 3.384, -1.1], [1.411, 2.787, 0.223], [2.245, 0.971, -1.274], [1.919, 2.163, -3.492], [0.18, 2.139, -3.214], [0.383, -0.311, -3.241], [0.943, 0.307, -4.638]],
 "forces": [[-0.011, -0.02, -0.015], [0.065, -0.007, -0.015], [-0.023, -0.002, -0.016], [-0.056, 0.033, -0.055], [0.06, 0.5, 0.326], [-2.703, -2.638, -0.909], [5.853, 3.084, 9.719], [0.823, -2.297, -3.665], [0.019, -1.061, -0.4], [0.024, 0.016, -0.294], [0.013, 0.0, 0.009], [-0.004, 0.002, 0.002], [-0.001, 0.007, -0.006], [-0.017, -0.008, -0.002], [0.004, 0.012, 0.003], [0.009, 0.004, 0.006], [0.006, 0.0, -0.008], [0.013, 0.005, 0.003], [0.023, 0.044, -0.007], [-0.163, -0.96, -0.235], [-2.028, 3.295, -1.777], [-2.028, -0.512, -2.944], [0.088, 0.543, 0.232], [0.014, 0.024, 0.066], [0.004, -0.035, -0.007], [0.005, 0.035, 0.012], [0.008, -0.063, -0.027]]}